Geometry, computed (isolated molecules, Å, at the energy minimum)

NC(=O)[C@@]1([C@H](O)n2ncnc2N)CCCSC1, C9H15N5O2S

Rotational constants (GHz): 0.648, 0.354, 0.307

32
C9H15N5O2S
H 3.458 1.110 2.308
N 0.325 0.453 1.907
C -1.509 -1.746 -1.425
H -0.277 -3.166 -2.510
O 0.425 2.398 0.709
H 2.388 1.937 1.292
H -1.888 -1.278 -2.335
H -1.319 1.398 1.178
H 1.411 -0.644 -0.023
H 0.198 -2.932 -0.826
H -1.230 1.833 -3.458
H -2.380 -0.295 -0.087
C 0.998 -0.114 -0.880
C 1.607 0.421 2.337
C -0.182 -2.427 -1.716
N -0.447 -0.323 2.735
C -0.303 1.202 0.840
C -0.392 0.418 -0.503
H 0.158 -1.451 4.383
O -1.537 2.450 -1.111
C 0.442 -0.787 3.584
H -2.236 -2.505 -1.130
H -0.138 2.956 0.155
H -0.332 0.360 -3.138
C -1.400 -0.733 -0.291
H 1.679 0.703 -1.116
C -0.974 1.431 -1.505
N 2.648 1.059 1.712
H -1.105 -1.258 0.619
N 1.719 -0.364 3.394
S 1.067 -1.253 -2.287
N -0.875 1.148 -2.814

C=C(F)/C=C\Cl, C4H4ClF

Rotational constants (GHz): 7.097, 1.583, 1.294

10
C4H4ClF
H -0.046 0.365 2.657
C 0.420 -0.559 -1.486
C 0.171 0.047 1.650
C -0.391 0.252 -0.811
H 0.336 -0.615 -2.560
H 1.153 -1.154 -0.973
F -1.294 0.977 -1.513
C -0.511 0.535 0.610
Cl 1.441 -1.106 1.572
H -1.279 1.256 0.854

N#CCC(=N)CCO, C5H8N2O

Rotational constants (GHz): 4.494, 1.096, 0.951

16
C5H8N2O
C 1.314 -0.829 1.305
N 0.855 -0.277 -1.374
C -2.516 0.250 -0.599
H 0.618 -0.102 -2.348
H 1.231 -1.830 0.874
C 0.104 -0.003 0.902
O 2.530 -0.218 0.929
C -1.286 0.893 -1.061
H 1.336 -0.928 2.388
H 2.534 -0.232 -0.034
C -0.044 0.156 -0.584
N -3.472 -0.279 -0.223
H -0.809 -0.456 1.298
H -1.301 0.949 -2.148
H 0.174 0.995 1.345
H -1.268 1.911 -0.670

O/N=C\c1ncnc2c1CCCC2, C9H11N3O

Rotational constants (GHz): 1.615, 0.571, 0.430

24
C9H11N3O
C -1.807 -1.832 0.797
H -3.671 -0.537 1.096
C 1.467 1.709 -0.623
C -1.440 -0.457 0.457
N -2.387 0.488 0.583
H 1.233 -1.554 0.827
N -0.840 2.154 -0.079
H -1.045 -2.594 0.729
C 2.566 0.689 -0.362
H 2.746 0.606 0.713
H 3.497 1.021 -0.819
N -2.944 -2.299 1.197
H 0.504 -2.046 -0.686
H 1.648 2.652 -0.109
C -2.039 1.740 0.298
C 2.143 -0.665 -0.909
H -2.812 2.489 0.393
O -3.988 -1.441 1.332
H 1.902 -0.562 -1.971
C 0.924 -1.189 -0.157
C -0.143 -0.137 0.025
H 1.423 1.944 -1.690
H 2.952 -1.391 -0.834
C 0.111 1.215 -0.209

CNc1cccc(/N=C/[C@@H]2[C@@H]3CCCC[C@@H]3C[C@@H]3CCCC[C@@H]32)c1, C22H32N2

Rotational constants (GHz): 0.389, 0.123, 0.101

56
C22H32N2
C 0.752 -0.975 -0.162
H -0.433 3.384 -2.228
H 2.714 1.202 4.105
C -0.637 -4.880 -1.017
H -0.308 -1.049 2.317
C -0.231 -2.857 -2.871
C 1.051 0.406 0.338
H -1.703 0.390 -0.219
H -1.100 4.149 0.639
C 0.616 2.888 0.270
H -0.190 2.078 4.422
C -0.380 3.980 -0.168
C -0.220 -2.569 -1.506
C -1.145 3.578 -1.423
C -1.352 1.412 -0.101
H 0.838 1.393 5.663
H -0.093 -2.041 -3.565
H 1.019 -0.722 4.387
H -0.669 -0.337 4.679
C 0.638 1.384 4.591
H -1.778 4.398 -1.764
N -0.350 -4.493 -4.663
H 2.006 -0.301 2.107
H -1.408 -2.849 -5.500
H -1.649 1.747 0.894
H -0.818 -5.669 -0.300
C 0.222 -0.013 4.141
H 2.677 1.963 1.851
H -2.993 2.622 -0.820
N -0.033 -1.218 -1.133
H 1.597 3.106 -0.167
H -0.825 -5.351 -4.883
H -0.224 2.787 2.243
H 2.150 2.865 4.134
H -2.130 1.767 -2.084
H 1.139 3.872 2.112
C -0.438 -3.576 -0.569
C 1.696 1.801 2.313
C 1.876 1.851 3.831
H 0.144 4.926 -0.314
C -0.612 -5.182 -2.367
C 1.209 0.416 1.866
C -1.998 2.325 -1.156
H -0.883 0.598 2.406
C -0.510 -3.455 -5.657
C -0.405 -4.168 -3.314
H -0.760 -6.201 -2.702
H -0.563 -3.917 -6.639
C -0.030 -0.041 2.637
H 0.353 -2.790 -5.651
H 0.361 1.474 -1.328
C 0.168 1.510 -0.252
C 0.767 2.894 1.792
H -0.483 -3.338 0.484
H 1.295 -1.787 0.339
H 2.064 0.617 -0.039